Calculated conformers (isolated molecules, atoms numbered as in the SMILES, hydrogens last, ±0.004 eV)

NC[C@@H]1CNCC[C@@H](S(=O)(=O)[C@@H](O)c2cnncn2)C1

{"conformer": "1", "shape": "H21-N1-C2-C3 64°; N1-C2-C3-C4 -173°; C7-C8-S9-O10 -66°; C8-S9-C12-O13 49°; S9-C12-O13-H35 99°; hydrogen bond O13-H···N19 2.03 Å", "relative_energy_ev": 0.000}
{"conformer": "2", "shape": "H21-N1-C2-C3 -167°; N1-C2-C3-C4 -167°; C7-C8-S9-O10 168°; C8-S9-C12-O13 55°; S9-C12-O13-H35 96°; hydrogen bond O13-H···N19 2.03 Å", "relative_energy_ev": 0.155}
{"conformer": "3", "shape": "H21-N1-C2-C3 68°; N1-C2-C3-C4 -58°; C7-C8-S9-O10 166°; C8-S9-C12-O13 53°; S9-C12-O13-H35 99°; hydrogen bond O13-H···N19 2.02 Å", "relative_energy_ev": 0.167}
{"conformer": "4", "shape": "H21-N1-C2-C3 60°; N1-C2-C3-C4 -60°; C7-C8-S9-O10 77°; C8-S9-C12-O13 51°; S9-C12-O13-H35 98°; hydrogen bond O13-H···N19 2.03 Å", "relative_energy_ev": 0.189}
{"conformer": "5", "shape": "H21-N1-C2-C3 145°; N1-C2-C3-C4 -178°; C7-C8-S9-O10 -170°; C8-S9-C12-O13 158°; S9-C12-O13-H35 -44°; hydrogen bond O13-H···O10 2.12 Å", "relative_energy_ev": 0.191}

NC[C@@H]1CNCC[C@H](S(=O)(=O)[C@@H](O)c2cnncn2)C1

{"conformer": "1", "shape": "H21-N1-C2-C3 70°; N1-C2-C3-C4 -170°; C7-C8-S9-O10 29°; C8-S9-C12-O13 52°; S9-C12-O13-H35 100°; hydrogen bond O13-H···N19 2.00 Å", "relative_energy_ev": 0.000}
{"conformer": "2", "shape": "H21-N1-C2-C3 -171°; N1-C2-C3-C4 -175°; C7-C8-S9-O10 -55°; C8-S9-C12-O13 44°; S9-C12-O13-H35 102°; hydrogen bond O13-H···N19 2.00 Å", "relative_energy_ev": 0.024}
{"conformer": "3", "shape": "H21-N1-C2-C3 -72°; N1-C2-C3-C4 -65°; C7-C8-S9-O10 -35°; C8-S9-C12-O13 -59°; S9-C12-O13-H35 111°; hydrogen bond O13-H···N19 1.99 Å", "relative_energy_ev": 0.025}
{"conformer": "4", "shape": "H21-N1-C2-C3 -58°; N1-C2-C3-C4 -67°; C7-C8-S9-O10 172°; C8-S9-C12-O13 46°; S9-C12-O13-H35 102°; hydrogen bond O13-H···N19 2.01 Å", "relative_energy_ev": 0.028}
{"conformer": "5", "shape": "H21-N1-C2-C3 73°; N1-C2-C3-C4 -59°; C7-C8-S9-O10 -93°; C8-S9-C12-O13 54°; S9-C12-O13-H35 101°; hydrogen bond O13-H···N19 2.00 Å", "relative_energy_ev": 0.077}

NC[C@@H]1CNCC[C@H](S(=O)(=O)[C@H](O)c2cnncn2)C1

{"conformer": "1", "shape": "H21-N1-C2-C3 70°; N1-C2-C3-C4 -171°; C7-C8-S9-O10 56°; C8-S9-C12-O13 -51°; S9-C12-O13-H35 -99°; hydrogen bond O13-H···N19 2.03 Å", "relative_energy_ev": 0.000}
{"conformer": "2", "shape": "H21-N1-C2-C3 56°; N1-C2-C3-C4 -169°; C7-C8-S9-O10 57°; C8-S9-C12-O13 95°; S9-C12-O13-H35 29°; hydrogen bond O13-H···O11 2.03 Å", "relative_energy_ev": 0.030}
{"conformer": "3", "shape": "H21-N1-C2-C3 64°; N1-C2-C3-C4 -60°; C7-C8-S9-O10 59°; C8-S9-C12-O13 -48°; S9-C12-O13-H35 -102°; hydrogen bond O13-H···N19 2.01 Å", "relative_energy_ev": 0.038}
{"conformer": "4", "shape": "H21-N1-C2-C3 -172°; N1-C2-C3-C4 -172°; C7-C8-S9-O10 173°; C8-S9-C12-O13 -68°; S9-C12-O13-H35 -94°; hydrogen bond O13-H···N19 2.04 Å", "relative_energy_ev": 0.050}
{"conformer": "5", "shape": "H21-N1-C2-C3 -70°; N1-C2-C3-C4 -164°; C7-C8-S9-O10 -175°; C8-S9-C12-O13 -59°; S9-C12-O13-H35 -96°; hydrogen bond O13-H···N19 2.03 Å", "relative_energy_ev": 0.063}

C[C@@]1(CO)C[C@@H]2CC[C@@H](C(N)=O)N[C@@H]2CN1

{"conformer": "1", "shape": "C1-C2-C3-O4 -176°; C2-C3-O4-H22 43°; C8-C9-C10-N11 110°; C9-C10-N11-H31 6°; hydrogen bond O4-H···N16 2.22 Å", "relative_energy_ev": 0.000}
{"conformer": "2", "shape": "C1-C2-C3-O4 -176°; C2-C3-O4-H22 35°; C8-C9-C10-N11 -39°; C9-C10-N11-H31 -171°; C1 on C2 axial; C3 on C2 equatorial; C7 on C6 equatorial; N13 on C14 axial; C5 on C6 axial; C10 on C9 axial; C15 on C14 equatorial; hydrogen bond O4-H···N16 2.15 Å", "relative_energy_ev": 0.012}
{"conformer": "3", "shape": "C1-C2-C3-O4 59°; C2-C3-O4-H22 174°; C8-C9-C10-N11 111°; C9-C10-N11-H31 179°", "relative_energy_ev": 0.097}
{"conformer": "4", "shape": "C1-C2-C3-O4 -61°; C2-C3-O4-H22 -171°; C8-C9-C10-N11 149°; C9-C10-N11-H31 3°; C1 on C2 equatorial; C3 on C2 axial; C7 on C6 axial; N13 on C14 equatorial; C5 on C6 equatorial; C10 on C9 equatorial; C15 on C14 axial", "relative_energy_ev": 0.120}
{"conformer": "5", "shape": "C1-C2-C3-O4 176°; C2-C3-O4-H22 -178°; C8-C9-C10-N11 113°; C9-C10-N11-H31 4°", "relative_energy_ev": 0.159}

C[C@@]1(CO)C[C@@H]2CC[C@H](C(N)=O)N[C@H]2CN1

{"conformer": "1", "shape": "C1-C2-C3-O4 -176°; C2-C3-O4-H22 39°; C8-C9-C10-N11 35°; C9-C10-N11-H31 -12°; C1 on C2 axial; C3 on C2 equatorial; C7 on C6 equatorial; N13 on C14 equatorial; C5 on C6 equatorial; C10 on C9 axial; C15 on C14 equatorial; hydrogen bond O4-H···N16 2.18 Å", "relative_energy_ev": 0.000}
{"conformer": "2", "shape": "C1-C2-C3-O4 -61°; C2-C3-O4-H22 -38°; C8-C9-C10-N11 40°; C9-C10-N11-H31 170°; C1 on C2 axial; C3 on C2 equatorial; C7 on C6 equatorial; N13 on C14 equatorial; C5 on C6 equatorial; C10 on C9 axial; C15 on C14 equatorial; hydrogen bond O4-H···N16 2.23 Å", "relative_energy_ev": 0.033}
{"conformer": "3", "shape": "C1-C2-C3-O4 -65°; C2-C3-O4-H22 -85°; C8-C9-C10-N11 36°; C9-C10-N11-H31 4°; C1 on C2 axial; C3 on C2 equatorial; C7 on C6 equatorial; N13 on C14 equatorial; C5 on C6 equatorial; C10 on C9 axial; C15 on C14 equatorial", "relative_energy_ev": 0.092}

N#Cc1ccc(C[C@@H](C=O)C(N)=O)cc1

{"conformer": "1", "shape": "C5-C6-C7-C8 -86°; C6-C7-C8-C9 -67°; C7-C8-C9-O10 127°; C7-C8-C11-N12 -130°; C8-C11-N12-H22 5°; hydrogen bond N12-H···O10 1.94 Å", "relative_energy_ev": 0.000}
{"conformer": "2", "shape": "C5-C6-C7-C8 -84°; C6-C7-C8-C9 159°; C7-C8-C9-O10 -170°; C7-C8-C11-N12 170°; C8-C11-N12-H22 19°; hydrogen bond N12-H···O10 2.29 Å", "relative_energy_ev": 0.025}
{"conformer": "3", "shape": "C5-C6-C7-C8 90°; C6-C7-C8-C9 157°; C7-C8-C9-O10 -169°; C7-C8-C11-N12 170°; C8-C11-N12-H22 170°; hydrogen bond N12-H···O10 2.29 Å", "relative_energy_ev": 0.026}
{"conformer": "4", "shape": "C5-C6-C7-C8 94°; C6-C7-C8-C9 178°; C7-C8-C9-O10 -108°; C7-C8-C11-N12 128°; C8-C11-N12-H22 -179°", "relative_energy_ev": 0.034}
{"conformer": "5", "shape": "C5-C6-C7-C8 69°; C6-C7-C8-C9 63°; C7-C8-C9-O10 -172°; C7-C8-C11-N12 179°; C8-C11-N12-H22 17°; hydrogen bond N12-H···O10 2.17 Å", "relative_energy_ev": 0.046}